Enthalpies of homolysis, calculated (isolated molecules, 298.15 K, machine-learned potential, ±0.02 eV):

C=COCC=CC(C)=O:

bond: radicals formed | enthalpy of homolysis (eV)
C-O: vinyl radical, [CH]=C + CC(=O)C=CC[O] | 4.386
C-O: C=C[O] + [CH2]C=CC(C)=O | 2.076
C-C: [CH2]OC=C + [CH]=CC(C)=O | 4.304
C-C: [CH]=CCOC=C + acetyl radical, C[C]=O | 4.197
C-C: C=COCC=C[C]=O + methyl radical, [CH3] | 3.657
C-H: [CH]=COCC=CC(C)=O + hydrogen atom, [H] | 4.916
C-H: C=[C]OCC=CC(C)=O + hydrogen atom, [H] | 4.804
C-H: C=CO[CH]C=CC(C)=O + hydrogen atom, [H] | 3.425
C-H: C=COC[C]=CC(C)=O + hydrogen atom, [H] | 4.776
C-H: C=COCC=[C]C(C)=O + hydrogen atom, [H] | 4.825
C-H: [CH2]C(=O)C=CCOC=C + hydrogen atom, [H] | 4.185

C=COCC=CC(N)=O:

C-O: vinyl radical, [CH]=C + NC(=O)C=CC[O] | 4.383
C-O: C=C[O] + [CH2]C=CC(N)=O | 2.137
C-C: [CH2]OC=C + [CH]=CC(N)=O | 4.342
C-C: [CH]=CCOC=C + N[C]=O | 4.365
C-N: C=COCC=C[C]=O + amino radical, [NH2] | 4.273
C-H: [CH]=COCC=CC(N)=O + hydrogen atom, [H] | 4.896
C-H: C=[C]OCC=CC(N)=O + hydrogen atom, [H] | 4.770
C-H: C=CO[CH]C=CC(N)=O + hydrogen atom, [H] | 3.485
C-H: C=COC[C]=CC(N)=O + hydrogen atom, [H] | 4.809
C-H: C=COCC=[C]C(N)=O + hydrogen atom, [H] | 4.810
N-H: C=COCC=CC([NH])=O + hydrogen atom, [H] | 4.858